## Conformers (computed, isolated molecules, atoms numbered as in the SMILES, hydrogens last, from a machine-learned potential, ±0.004 eV)

### C[C@H]1C[C@@H](CC2CCCC2)[C@H]([N+](=O)[O-])C1

| conformer | shape | energy above the lowest (eV) |
| --- | --- | --- |
| 1 | C3-C4-C5-C6 -177°; C4-C5-C6-C7 179°; C4-C11-N12-O13 -65° | 0.000 |
| 2 | C3-C4-C5-C6 -61°; C4-C5-C6-C7 -178°; C4-C11-N12-O13 -83° | 0.023 |
| 3 | C3-C4-C5-C6 -180°; C4-C5-C6-C7 62°; C4-C11-N12-O13 -55° | 0.068 |
| 4 | C3-C4-C5-C6 -71°; C4-C5-C6-C7 -170°; C4-C11-N12-O13 -83° | 0.068 |
| 5 | C3-C4-C5-C6 -167°; C4-C5-C6-C7 -74°; C4-C11-N12-O13 -44° | 0.069 |

### C[C@H]1C[C@H](CC[C@H](NN)c2cnc[nH]2)[C@H](CCO)[C@H]1C=O

| conformer | shape | energy above the lowest (eV) |
| --- | --- | --- |
| 1 | C3-C4-C5-C6 174°; C4-C5-C6-C7 -75°; C5-C6-C7-N8 -168°; C6-C7-N8-N9 -73°; C7-N8-N9-H35 -96°; hydrogen bond O18-H···O21 2.03 Å | 0.000 |
| 2 | C3-C4-C5-C6 53°; C4-C5-C6-C7 -175°; C5-C6-C7-N8 172°; C6-C7-N8-N9 -59°; C7-N8-N9-H35 -152°; hydrogen bond O18-H···N12 2.19 Å | 0.193 |
| 3 | C3-C4-C5-C6 -176°; C4-C5-C6-C7 -53°; C5-C6-C7-N8 -53°; C6-C7-N8-N9 -71°; C7-N8-N9-H35 85° | 0.212 |
| 4 | C3-C4-C5-C6 177°; C4-C5-C6-C7 175°; C5-C6-C7-N8 -62°; C6-C7-N8-N9 -72°; C7-N8-N9-H35 -88° | 0.253 |
| 5 | C3-C4-C5-C6 64°; C4-C5-C6-C7 59°; C5-C6-C7-N8 -83°; C6-C7-N8-N9 -72°; C7-N8-N9-H35 151° | 0.258 |

### C[C@H]1C[C@H](CC[C@H](NN)c2cnc[nH]2)[C@@H](CCO)[C@H]1C=O

| conformer | shape | energy above the lowest (eV) |
| --- | --- | --- |
| 1 | C3-C4-C5-C6 69°; C4-C5-C6-C7 60°; C5-C6-C7-N8 176°; C6-C7-N8-N9 -74°; C7-N8-N9-H35 146°; hydrogen bond O18-H···O21 2.07 Å | 0.000 |
| 2 | C3-C4-C5-C6 75°; C4-C5-C6-C7 97°; C5-C6-C7-N8 -54°; C6-C7-N8-N9 -71°; C7-N8-N9-H35 150°; hydrogen bond N9-H···O18 2.27 Å | 0.051 |
| 3 | C3-C4-C5-C6 70°; C4-C5-C6-C7 179°; C5-C6-C7-N8 -64°; C6-C7-N8-N9 179°; C7-N8-N9-H35 92° | 0.107 |
| 4 | C3-C4-C5-C6 70°; C4-C5-C6-C7 -178°; C5-C6-C7-N8 -164°; C6-C7-N8-N9 61°; C7-N8-N9-H35 151° | 0.155 |
| 5 | C3-C4-C5-C6 69°; C4-C5-C6-C7 -179°; C5-C6-C7-N8 53°; C6-C7-N8-N9 53°; C7-N8-N9-H35 158°; hydrogen bond O18-H···O21 2.05 Å | 0.167 |

### C[C@H]1C[C@H](CC[C@H](NN)c2cnc[nH]2)[C@@H](CCO)[C@@H]1C=O

| conformer | shape | energy above the lowest (eV) |
| --- | --- | --- |
| 1 | C3-C4-C5-C6 -71°; C4-C5-C6-C7 -178°; C5-C6-C7-N8 -177°; C6-C7-N8-N9 171°; C7-N8-N9-H35 -33°; hydrogen bond N14-H···O18 2.13 Å | 0.000 |
| 2 | C3-C4-C5-C6 75°; C4-C5-C6-C7 -176°; C5-C6-C7-N8 -58°; C6-C7-N8-N9 -71°; C7-N8-N9-H35 146°; hydrogen bond O18-H···O21 2.01 Å | 0.055 |
| 3 | C3-C4-C5-C6 60°; C4-C5-C6-C7 56°; C5-C6-C7-N8 167°; C6-C7-N8-N9 166°; C7-N8-N9-H35 -33°; hydrogen bond O18-H···N12 2.23 Å | 0.055 |
| 4 | C3-C4-C5-C6 -56°; C4-C5-C6-C7 -159°; C5-C6-C7-N8 52°; C6-C7-N8-N9 51°; C7-N8-N9-H35 8° | 0.140 |
| 5 | C3-C4-C5-C6 62°; C4-C5-C6-C7 47°; C5-C6-C7-N8 179°; C6-C7-N8-N9 -76°; C7-N8-N9-H35 -38° | 0.164 |